Heats of reaction (computed, gas phase, 298.15 K, ±3 kJ/mol):

reaction: type | ΔH (kJ/mol)
CC(=O)OC1CCCC(O)C1 + water, O ⇌ acetic acid, CC(=O)O + OC1CCCC(O)C1: hydrolysis of the C(=O)-O bond | 14
CC(=O)OC1CCCC(O)C1 + methane, C ⇌ ethane, CC + O=COC1CCCC(O)C1: exchange of groups with methane | 42
COC1CCCC(N(C)C)C1 + chlorine, ClCl ⇌ COC1CCC(Cl)C(N(C)C)C1 + hydrogen chloride, Cl: chlorination of a saturated carbon | -128
COC1CCCC(N(C)C)C1 + chlorine, ClCl ⇌ COC1CC(Cl)CC(N(C)C)C1 + hydrogen chloride, Cl: chlorination of a saturated carbon | -134
O=C(C=CC(O)c1ccccc1)[N+](=O)[O-] + methane, C ⇌ CC=CC(O)c1ccccc1 + O=C[N+](=O)[O-]: exchange of groups with methane | 49
O=C(C=CC(O)c1ccccc1)[N+](=O)[O-] + hydrogen chloride, Cl ⇌ O=C(CC(Cl)C(O)c1ccccc1)[N+](=O)[O-]: addition of hydrogen chloride to the C=C bond | -62
COC=CC(C)=O + water, O ⇌ COCC(O)C(C)=O: addition of water to the C=C bond | -18
COC=CC(C)=O + hydrogen chloride, Cl ⇌ COC(Cl)CC(C)=O: addition of hydrogen chloride to the C=C bond | -51